**Effects of one substituent, computed (gas phase, 298.15 K, machine-learned potential, ±2 kJ/mol)**

**Bond dissociation enthalpy**

substituent: molecule | product | bond dissociation enthalpy (kJ/mol)
- 4-pyridyl: CC(C)(C)NC(=O)Nc1ccncc1 | CC(C)(C)NC(=O)[N]c1ccncc1 + [H] | 398.6
- H: CC(C)(C)NC(N)=O | CC(C)(C)NC([NH])=O + [H] | 446.9
- chloro: CC(C)(C)NC(=O)NCl | CC(C)(C)NC(=O)[N]Cl + [H] | 388.1
- isopropyl: CC(C)NC(=O)NC(C)(C)C | CC(C)[N]C(=O)NC(C)(C)C + [H] | 422.5
- hydroxymethyl: CC(C)(C)NC(=O)NCO | CC(C)(C)NC(=O)[N]CO + [H] | 433.5
- methylsulfinyl: CS(=O)NC(=O)NC(C)(C)C | CS(=O)[N]C(=O)NC(C)(C)C + [H] | 395.0

substituent: molecule | product | bond dissociation enthalpy (kJ/mol)
- acetoxy: C#CCCCCOC(C)=O | C#CC[CH2] + [CH2]COC(C)=O | 383.0
- H: C#CCCCC | C#CC[CH2] + [CH2]C | 375.0
- benzyl: C#CCCCCCc1ccccc1 | C#CC[CH2] + [CH2]CCc1ccccc1 | 377.8
- mercapto: C#CCCCCS | C#CC[CH2] + [CH2]CS | 374.1
- methoxy: C#CCCCCOC | C#CC[CH2] + [CH2]COC | 381.6
- acetyl: C#CCCCCC(C)=O | C#CC[CH2] + [CH2]CC(C)=O | 378.6
- acetamido: C#CCCCCNC(C)=O | C#CC[CH2] + [CH2]CNC(C)=O | 381.3
- methylthio: C#CCCCCSC | C#CC[CH2] + [CH2]CSC | 374.6

**Deprotonation enthalpy**

substituent: molecule | product | deprotonation enthalpy (kJ/mol)
- benzyl: [N-]=[N+]=NCC(O)CCc1ccccc1 | [N-]=[N+]=NCC([O-])CCc1ccccc1 | 1511.8
- acetamido: CC(=O)NCC(O)CN=[N+]=[N-] | CC(=O)NCC([O-])CN=[N+]=[N-] | 1473.0
- nitro: [N-]=[N+]=NCC(O)C[N+](=O)[O-] | [N-]=[N+]=NCC([O-])C[N+](=O)[O-] | 1461.5
- carbamoyl: [N-]=[N+]=NCC(O)CC(N)=O | [N-]=[N+]=NCC([O-])CC(N)=O | 1453.0
- H: CC(O)CN=[N+]=[N-] | CC([O-])CN=[N+]=[N-] | 1531.6
- hydroxymethyl: [N-]=[N+]=NCC(O)CCO | [N-]=[N+]=NCC([O-])CCO | 1472.9
- methyl: CCC(O)CN=[N+]=[N-] | CCC([O-])CN=[N+]=[N-] | 1523.5
- ethynyl: C#CCC(O)CN=[N+]=[N-] | C#CCC([O-])CN=[N+]=[N-] | 1512.9